**Isomers, computed (isolated molecules, 298.15 K, from a machine-learned potential, ±1.9 kJ/mol)**

**C7H6F3NOS**

isomer: relative enthalpy (kJ/mol)
N#C[C@@H]1[C@@H]2S[C@@H]2C[C@H]1OC(F)(F)F: 53.9
CSc1cc(OC(F)(F)F)ccn1: 0.0

**C17H18N6**

c1ccc2nc(CN[C@@H]3CN[C@H]4Cc5c[nH]nc5[C@@H]43)ncc2c1: 55.8
c1ccc2nc(CN[C@@H]3CN[C@@H]4Cc5c[nH]nc5[C@@H]34)ncc2c1: 49.5
c1ccc2nc(CN[C@@H]3CN[C@@H]4Cc5c[nH]nc5[C@H]34)ncc2c1: 4.5
c1ccc2nc(CN[C@@H]3CN[C@H]4Cc5c[nH]nc5[C@H]43)ncc2c1: 0.0